**Calculated proton affinities (isolated molecules, 298.15 K, machine-learned potential, ±0.5 kcal/mol)**

**O=C(O)C(Cl)C(=O)O**

ion formed: atom; proton affinity (kcal/mol)
O=C(O)C(Cl)C(O)=[OH+]: O; 193.6

**CC1=CC(=O)C=CC1=O**

CC1=CC(=[OH+])C=CC1=O: O; 195.7
CC1=CC(=O)C=CC1=[OH+]: O; 192.7

**NC1=CC(=O)C=CC1=O**

NC1=CC(=[OH+])C=CC1=O: O; 212.2
[NH3+]C1=CC(=O)C=CC1=O: N; 195.9
NC1=CC(=O)C=CC1=[OH+]: O; 190.4

**O=C1C=CC(=O)C=C1**

O=C1C=CC(=[OH+])C=C1: O; 190.2

**C#CC1C=CC=CC1=O**

C#CC1C=CC=CC1=[OH+]: O; 208.8

**C=CC1C=CC=CC1=O**

C=CC1C=CC=CC1=[OH+]: O; 211.4

**CC1C=CC=CC1=O**

CC1C=CC=CC1=[OH+]: O; 210.3

**CCC1C=CC=CC1=O**

CCC1C=CC=CC1=[OH+]: O; 211.1